**Vibrations, calculated (isolated molecules, harmonic)**

O=S(=O)(Nc1ccn[nH]1)[C@@H]1CCCC[C@H]2CCC[C@H]21, C13H21N3O2S:

Vibrational wavenumbers, cm⁻¹: 13, 34, 53, 66, 101, 135, 148, 163, 173, 207, 250, 266, 274, 316, 318, 339, 366, 374, 393, 430, 458, 466, 511, 554, 578, 593, 617, 666, 687, 697, 759, 766, 780, 802, 814, 830, 855, 879, 888, 890, 912, 922, 932, 956, 966, 993, 1024, 1037, 1042, 1049, 1058, 1071, 1097, 1100, 1122, 1127, 1143, 1166, 1184, 1197, 1209, 1233, 1244, 1249, 1264, 1274, 1296, 1301, 1306, 1318, 1324, 1329, 1332, 1341, 1353, 1362, 1383, 1391, 1396, 1398, 1407, 1413, 1418, 1469, 1489, 1490, 1494, 1498, 1500, 1503, 1520, 1537, 1624, 3006, 3014, 3018, 3021, 3027, 3031, 3045, 3052, 3055, 3061, 3067, 3069, 3078, 3094, 3106, 3110, 3130, 3254, 3271, 3616, 3649
Zero-point energy: 903 kJ/mol
Entropy at 298.15 K (vibrations below 60 cm^-1 counted as 60): 552.4 J/(mol K)
Rotational constants (GHz): 0.535, 0.263, 0.231

O=C(O)[C@@]1(C(=O)Oc2cnncn2)[C@@H](CF)CCN1/C=N/O, C11H12FN5O5:

Vibrational wavenumbers, cm⁻¹: 29, 31, 44, 67, 72, 86, 95, 109, 126, 136, 155, 164, 192, 202, 245, 249, 262, 266, 308, 341, 371, 382, 395, 400, 423, 447, 507, 523, 549, 598, 608, 670, 697, 710, 719, 761, 782, 794, 852, 871, 892, 934, 963, 970, 976, 983, 984, 998, 1014, 1035, 1039, 1046, 1072, 1130, 1152, 1166, 1169, 1193, 1225, 1251, 1261, 1265, 1276, 1290, 1310, 1316, 1319, 1331, 1340, 1374, 1388, 1400, 1440, 1455, 1469, 1494, 1505, 1526, 1536, 1577, 1611, 1702, 1821, 1834, 3035, 3046, 3075, 3081, 3099, 3138, 3161, 3181, 3214, 3221, 3416, 3848
Zero-point energy: 657 kJ/mol
Entropy at 298.15 K (vibrations below 60 cm^-1 counted as 60): 614.4 J/(mol K)
Rotational constants (GHz): 0.422, 0.236, 0.189

COC#Cc1noc(OC(F)(F)F)n1, C6H3F3N2O3:

Vibrational wavenumbers, cm⁻¹: 21, 44, 47, 59, 96, 119, 150, 190, 248, 340, 348, 382, 442, 454, 461, 505, 574, 592, 624, 704, 716, 760, 814, 911, 940, 947, 1012, 1084, 1174, 1178, 1223, 1239, 1280, 1310, 1368, 1450, 1481, 1502, 1508, 1575, 1653, 2358, 3063, 3152, 3191
Zero-point energy: 259 kJ/mol
Entropy at 298.15 K (vibrations below 60 cm^-1 counted as 60): 480.9 J/(mol K)
Rotational constants (GHz): 1.902, 0.266, 0.244

C=C(/C=C\N)c1ccccc1, C10H11N:

Vibrational wavenumbers, cm⁻¹: 49, 71, 123, 191, 235, 295, 347, 384, 415, 466, 482, 527, 620, 628, 658, 702, 711, 730, 776, 794, 820, 862, 918, 934, 950, 968, 992, 1006, 1018, 1048, 1077, 1100, 1126, 1172, 1193, 1199, 1296, 1324, 1327, 1353, 1438, 1464, 1483, 1531, 1621, 1639, 1650, 1652, 1704, 3152, 3177, 3178, 3183, 3191, 3196, 3198, 3207, 3242, 3537, 3664
Zero-point energy: 484 kJ/mol
Entropy at 298.15 K (vibrations below 60 cm^-1 counted as 60): 408.1 J/(mol K)
Rotational constants (GHz): 2.920, 0.610, 0.530